# Enthalpies of homolysis, computed (isolated molecules, 298.15 K, from a machine-learned potential, ±0.6 kcal/mol)

## CC(=O)CN=CCCc1ccccc1

bond	radicals formed	enthalpy of homolysis (kcal/mol)
C-C	[CH2]C=NCC(C)=O + benzyl radical ([CH2]c1ccccc1)	67.7
C-N	[CH2]C(C)=O + [N]=CCCc1ccccc1	70.1
C-C	acetyl radical (C[C]=O) + [CH2]N=CCCc1ccccc1	72.8
C-H	CC(=O)[CH]N=CCCc1ccccc1 + hydrogen atom ([H])	82.9
C-C	methyl radical ([CH3]) + O=[C]CN=CCCc1ccccc1	86.4
C-H	CC(=O)CN=CC[CH]c1ccccc1 + hydrogen atom ([H])	88.7
C-H	CC(=O)CN=C[CH]Cc1ccccc1 + hydrogen atom ([H])	89.3
C-C	[CH]=NCC(C)=O + [CH2]Cc1ccccc1	93.1
C-H	[CH2]C(=O)CN=CCCc1ccccc1 + hydrogen atom ([H])	96.0
C-H	CC(=O)CN=[C]CCc1ccccc1 + hydrogen atom ([H])	97.3
C-C	[CH2]CC=NCC(C)=O + phenyl radical ([c]1ccccc1)	104.8
C-H	CC(=O)CN=CCCc1[c]cccc1 + hydrogen atom ([H])	112.6
C-H	CC(=O)CN=CCCc1c[c]ccc1 + hydrogen atom ([H])	112.9
C-H	CC(=O)CN=CCCc1cc[c]cc1 + hydrogen atom ([H])	113.1

## CC(=O)C(C)CCC=O

bond	radicals formed	enthalpy of homolysis (kcal/mol)
C-C	C[CH]C(C)=O + [CH2]CC=O	80.3
C-C	CC(=O)[CH]CCC=O + methyl radical ([CH3])	80.6
C-C	acetyl radical (C[C]=O) + C[CH]CCC=O	82.4
C-C	methyl radical ([CH3]) + CC([C]=O)CCC=O	84.3
C-C	[CH2]C(C)C(C)=O + [CH2]C=O	84.3
C-C	[CH2]CC(C)C(C)=O + formyl radical ([CH]=O)	84.7
C-H	CC(=O)C(C)CC[C]=O + hydrogen atom ([H])	89.4
C-H	C[C](CCC=O)C(C)=O + hydrogen atom ([H])	89.6
C-H	CC(=O)C(C)C[CH]C=O + hydrogen atom ([H])	91.4
C-H	[CH2]C(=O)C(C)CCC=O + hydrogen atom ([H])	95.9
C-H	CC(=O)C(C)[CH]CC=O + hydrogen atom ([H])	99.1
C-H	[CH2]C(CCC=O)C(C)=O + hydrogen atom ([H])	101.3

## CC(=C[Si](C)(C)C)OC(F)(F)F

bond	radicals formed	enthalpy of homolysis (kcal/mol)
C-O	CC([O])=C[Si](C)(C)C + F[C](F)F	77.3
C-H	[CH2]C(=C[Si](C)(C)C)OC(F)(F)F + hydrogen atom ([H])	88.8
C-Si	CC(=C[Si](C)C)OC(F)(F)F + methyl radical ([CH3])	91.5
C-C	methyl radical ([CH3]) + C[Si](C)(C)C=[C]OC(F)(F)F	101.0
C-H	[CH2][Si](C)(C)C=C(C)OC(F)(F)F + hydrogen atom ([H])	101.5
C-H	CC(=[C][Si](C)(C)C)OC(F)(F)F + hydrogen atom ([H])	103.4
C-Si	[CH]=C(C)OC(F)(F)F + C[Si](C)C	105.7
C-O	C[C]=C[Si](C)(C)C + [O]C(F)(F)F	107.1
C-F	CC(=C[Si](C)(C)C)O[C](F)F + fluorine atom ([F])	126.9

## COC(=O)c1ccnc(C(=O)OC)n1

bond	radicals formed	enthalpy of homolysis (kcal/mol)
C-O	COC(=O)c1ccnc(C([O])=O)n1 + methyl radical ([CH3])	86.5
C-O	methyl radical ([CH3]) + COC(=O)c1nccc(C([O])=O)n1	89.2
C-C	COC(=O)c1ccn[c]n1 + CO[C]=O	97.6
C-C	CO[C]=O + COC(=O)c1n[c]ccn1	98.4
C-O	COC(=O)c1ccnc([C]=O)n1 + methoxy radical (C[O])	98.8
C-H	[CH2]OC(=O)c1nccc(C(=O)OC)n1 + hydrogen atom ([H])	99.2
C-H	[CH2]OC(=O)c1ccnc(C(=O)OC)n1 + hydrogen atom ([H])	99.5
C-O	methoxy radical (C[O]) + COC(=O)c1nccc([C]=O)n1	101.9
C-H	COC(=O)c1c[c]nc(C(=O)OC)n1 + hydrogen atom ([H])	107.4
C-H	COC(=O)c1[c]cnc(C(=O)OC)n1 + hydrogen atom ([H])	116.5